Calculated molecules in contact (gas phase, best geometry found, against the relaxed molecules far apart, from a machine-learned potential, ±0.4 kJ/mol):

pair: energy gained on contact (kJ/mol); closest contact
- O=C([SiH3])C1CC1 with O: 26.4; O···H 1.91 Å
- CNC(N)=O with CCO: 43.2; O···H 1.86 Å

17
O=C([SiH3])C1CC1 and O, energy gained on contact 26.4 kJ/mol
O -0.012 1.359 0.020
C 0.683 0.435 0.431
Si 2.264 0.934 1.397
C 0.333 -0.978 0.198
C -0.376 -1.333 -1.102
C -1.144 -1.345 0.161
H 2.976 -0.256 1.902
H 3.129 1.683 0.469
H 1.848 1.793 2.517
H 1.014 -1.710 0.605
H -0.557 -0.513 -1.779
H -0.096 -2.273 -1.551
H -1.408 -2.292 0.604
H -1.833 -0.530 0.323
O -2.438 1.338 -1.503
H -1.629 1.470 -0.991
H -2.753 2.219 -1.701

20
CNC(N)=O and CCO, energy gained on contact 43.2 kJ/mol
C 2.349 2.219 -1.259
N 0.904 2.158 -1.364
C 0.207 1.391 -0.475
N -1.151 1.554 -0.492
O 0.772 0.616 0.293
H 2.741 2.713 -2.143
H 2.678 2.755 -0.368
H 2.744 1.209 -1.213
H 0.437 2.973 -1.717
H -1.660 0.844 0.020
H -1.577 1.897 -1.333
C -0.531 -3.001 1.477
C -1.438 -2.055 0.719
O -1.426 -0.748 1.271
H -0.577 -4.003 1.050
H -0.827 -3.053 2.523
H 0.502 -2.658 1.429
H -2.471 -2.396 0.767
H -1.147 -2.024 -0.336
H -0.529 -0.392 1.152